# Electron affinities of radicals, calculated (isolated molecules, 298.15 K, machine-learned potential, ±2 kJ/mol)

radical: anion; electron affinity (kJ/mol)
C=CCOC(=O)[C](N)S(C)(=O)=O: C=CCOC(=O)[C-](N)S(C)(=O)=O; 210.4
[CH2]S(=O)(=O)C(N)C(=O)OCC=C: C=CCOC(=O)C(N)S([CH2-])(=O)=O; 253.0